**Calculated tautomers (isolated molecules, 298.15 K, from a machine-learned potential, ±1.4 kJ/mol)**

tautomer A: tautomer B; ΔH (A to B) (kJ/mol); ΔG (A to B) (kJ/mol)
NC1C=C(O)OC1: NC1COC(=O)C1; -94; -92